Bond dissociation enthalpy by substituent, calculated (gas phase, 298.15 K, ±2 kJ/mol)

{"substituent": "dimethylamino", "molecule": "CSc1nc2ccc(N(C)C)cc2[nH]1", "product": "CSc1nc2c[c]c(N(C)C)cc2[nH]1 + [H]", "bond_dissociation_enthalpy_kj_per_mol": 466.5}
{"substituent": "tert-butyl", "molecule": "CSc1nc2ccc(C(C)(C)C)cc2[nH]1", "product": "CSc1nc2c[c]c(C(C)(C)C)cc2[nH]1 + [H]", "bond_dissociation_enthalpy_kj_per_mol": 467.2}
{"substituent": "acetyl", "molecule": "CSc1nc2ccc(C(C)=O)cc2[nH]1", "product": "CSc1nc2c[c]c(C(C)=O)cc2[nH]1 + [H]", "bond_dissociation_enthalpy_kj_per_mol": 469.4}
{"substituent": "isopropyl", "molecule": "CSc1nc2ccc(C(C)C)cc2[nH]1", "product": "CSc1nc2c[c]c(C(C)C)cc2[nH]1 + [H]", "bond_dissociation_enthalpy_kj_per_mol": 470.1}
{"substituent": "methylthio", "molecule": "CSc1ccc2nc(SC)[nH]c2c1", "product": "CSc1[c]cc2nc(SC)[nH]c2c1 + [H]", "bond_dissociation_enthalpy_kj_per_mol": 471.1}
{"substituent": "methyl", "molecule": "CSc1nc2ccc(C)cc2[nH]1", "product": "CSc1nc2c[c]c(C)cc2[nH]1 + [H]", "bond_dissociation_enthalpy_kj_per_mol": 472.2}
{"substituent": "benzyl", "molecule": "CSc1nc2ccc(Cc3ccccc3)cc2[nH]1", "product": "CSc1nc2c[c]c(Cc3ccccc3)cc2[nH]1 + [H]", "bond_dissociation_enthalpy_kj_per_mol": 472.2}
{"substituent": "phenyl", "molecule": "CSc1nc2ccc(-c3ccccc3)cc2[nH]1", "product": "CSc1nc2c[c]c(-c3ccccc3)cc2[nH]1 + [H]", "bond_dissociation_enthalpy_kj_per_mol": 472.3}
{"substituent": "methoxy", "molecule": "COc1ccc2nc(SC)[nH]c2c1", "product": "COc1[c]cc2nc(SC)[nH]c2c1 + [H]", "bond_dissociation_enthalpy_kj_per_mol": 472.9}
{"substituent": "mercapto", "molecule": "CSc1nc2ccc(S)cc2[nH]1", "product": "CSc1nc2c[c]c(S)cc2[nH]1 + [H]", "bond_dissociation_enthalpy_kj_per_mol": 473.8}
{"substituent": "formyl", "molecule": "CSc1nc2ccc(C=O)cc2[nH]1", "product": "CSc1nc2c[c]c(C=O)cc2[nH]1 + [H]", "bond_dissociation_enthalpy_kj_per_mol": 476.1}
{"substituent": "methoxycarbonyl", "molecule": "COC(=O)c1ccc2nc(SC)[nH]c2c1", "product": "COC(=O)c1[c]cc2nc(SC)[nH]c2c1 + [H]", "bond_dissociation_enthalpy_kj_per_mol": 476.9}
{"substituent": "carboxy", "molecule": "CSc1nc2ccc(C(=O)O)cc2[nH]1", "product": "CSc1nc2c[c]c(C(=O)O)cc2[nH]1 + [H]", "bond_dissociation_enthalpy_kj_per_mol": 477.6}
{"substituent": "ethynyl", "molecule": "C#Cc1ccc2nc(SC)[nH]c2c1", "product": "C#Cc1[c]cc2nc(SC)[nH]c2c1 + [H]", "bond_dissociation_enthalpy_kj_per_mol": 478.2}
{"substituent": "bromo", "molecule": "CSc1nc2ccc(Br)cc2[nH]1", "product": "CSc1nc2c[c]c(Br)cc2[nH]1 + [H]", "bond_dissociation_enthalpy_kj_per_mol": 478.3}
{"substituent": "methylsulfonyl", "molecule": "CSc1nc2ccc(S(C)(=O)=O)cc2[nH]1", "product": "CSc1nc2c[c]c(S(C)(=O)=O)cc2[nH]1 + [H]", "bond_dissociation_enthalpy_kj_per_mol": 479.6}
{"substituent": "chloro", "molecule": "CSc1nc2ccc(Cl)cc2[nH]1", "product": "CSc1nc2c[c]c(Cl)cc2[nH]1 + [H]", "bond_dissociation_enthalpy_kj_per_mol": 480.1}
{"substituent": "cyano", "molecule": "CSc1nc2ccc(C#N)cc2[nH]1", "product": "CSc1nc2c[c]c(C#N)cc2[nH]1 + [H]", "bond_dissociation_enthalpy_kj_per_mol": 480.4}
{"substituent": "acetoxy", "molecule": "CSc1nc2ccc(OC(C)=O)cc2[nH]1", "product": "CSc1nc2c[c]c(OC(C)=O)cc2[nH]1 + [H]", "bond_dissociation_enthalpy_kj_per_mol": 480.9}
{"substituent": "nitro", "molecule": "CSc1nc2ccc([N+](=O)[O-])cc2[nH]1", "product": "CSc1nc2c[c]c([N+](=O)[O-])cc2[nH]1 + [H]", "bond_dissociation_enthalpy_kj_per_mol": 484.0}

{"substituent": "4-pyridyl", "molecule": "O=[N+]([O-])CC(CO)c1ccncc1", "product": "[CH2]C(C[N+](=O)[O-])c1ccncc1 + [OH]", "bond_dissociation_enthalpy_kj_per_mol": 396.2}
{"substituent": "chloromethyl", "molecule": "O=[N+]([O-])CC(CO)CCl", "product": "[CH2]C(CCl)C[N+](=O)[O-] + [OH]", "bond_dissociation_enthalpy_kj_per_mol": 397.6}
{"substituent": "difluoromethyl", "molecule": "O=[N+]([O-])CC(CO)C(F)F", "product": "[CH2]C(C[N+](=O)[O-])C(F)F + [OH]", "bond_dissociation_enthalpy_kj_per_mol": 397.7}
{"substituent": "H", "molecule": "O=[N+]([O-])CCCO", "product": "[CH2]CC[N+](=O)[O-] + [OH]", "bond_dissociation_enthalpy_kj_per_mol": 398.1}
{"substituent": "acetoxy", "molecule": "CC(=O)OC(CO)C[N+](=O)[O-]", "product": "[CH2]C(C[N+](=O)[O-])OC(C)=O + [OH]", "bond_dissociation_enthalpy_kj_per_mol": 398.9}
{"substituent": "amino", "molecule": "NC(CO)C[N+](=O)[O-]", "product": "[CH2]C(N)C[N+](=O)[O-] + [OH]", "bond_dissociation_enthalpy_kj_per_mol": 405.9}

{"substituent": "carbamoyl", "molecule": "Cc1ccc(CC(=O)CC(N)=O)cc1", "product": "Cc1ccc([CH]C(=O)CC(N)=O)cc1 + [H]", "bond_dissociation_enthalpy_kj_per_mol": 346.4}
{"substituent": "difluoromethyl", "molecule": "Cc1ccc(CC(=O)CC(F)F)cc1", "product": "Cc1ccc([CH]C(=O)CC(F)F)cc1 + [H]", "bond_dissociation_enthalpy_kj_per_mol": 347.3}
{"substituent": "cyano", "molecule": "Cc1ccc(CC(=O)CC#N)cc1", "product": "Cc1ccc([CH]C(=O)CC#N)cc1 + [H]", "bond_dissociation_enthalpy_kj_per_mol": 348.3}
{"substituent": "H", "molecule": "CC(=O)Cc1ccc(C)cc1", "product": "CC(=O)[CH]c1ccc(C)cc1 + [H]", "bond_dissociation_enthalpy_kj_per_mol": 348.8}
{"substituent": "silyl", "molecule": "Cc1ccc(CC(=O)C[SiH3])cc1", "product": "Cc1ccc([CH]C(=O)C[SiH3])cc1 + [H]", "bond_dissociation_enthalpy_kj_per_mol": 350.9}
{"substituent": "2-hydroxyethyl", "molecule": "Cc1ccc(CC(=O)CCCO)cc1", "product": "Cc1ccc([CH]C(=O)CCCO)cc1 + [H]", "bond_dissociation_enthalpy_kj_per_mol": 353.1}
{"substituent": "methoxymethyl", "molecule": "COCCC(=O)Cc1ccc(C)cc1", "product": "COCCC(=O)[CH]c1ccc(C)cc1 + [H]", "bond_dissociation_enthalpy_kj_per_mol": 353.4}
{"substituent": "cyclobutyl", "molecule": "Cc1ccc(CC(=O)CC2CCC2)cc1", "product": "Cc1ccc([CH]C(=O)CC2CCC2)cc1 + [H]", "bond_dissociation_enthalpy_kj_per_mol": 354.4}